**Bonds broken and formed, calculated (isolated molecules, 298.15 K, bond dissociation enthalpies in kcal/mol, ±0.5 kcal/mol)**

CC(=O)OCC(O)CS + methane, C → methanol, CO + CC(=O)OCCCS
Broken: O-C in CC(=O)OCC(O)CS 97.4, C-H in methane, C 104.7
Formed: O-C in methanol, CO 91.8, C-H in CC(=O)OCCCS 99.0
ΔH = 202.1 - 190.8 = 11.3 kcal/mol